Computed proton affinities (isolated molecules, 298.15 K, from a machine-learned potential, ±0.4 kcal/mol)

**C[Si](C)(C)C(O)S**

ion formed	atom	proton affinity (kcal/mol)
C[Si](C)(C)C(O)[SH2+]	S	193.6

**N#CC(O)S**

ion formed	atom	proton affinity (kcal/mol)
[NH+]#CC(O)S	N	182.8
N#CC(O)[SH2+]	S	170.3
N#CC([OH2+])S	O	166.7

**NC(=O)C(O)S**

ion formed	atom	proton affinity (kcal/mol)
NC(=[OH+])C(O)S	O	206.4
NC(=O)C(O)[SH2+]	S	185.2

**NC(O)S**

ion formed	atom	proton affinity (kcal/mol)
[NH3+]C(O)S	N	208.4

**O=CC(O)S**

ion formed	atom	proton affinity (kcal/mol)
OC(S)C=[OH+]	O	187.7
O=CC([OH2+])S	O	181.6
O=CC(O)[SH2+]	S	177.8

**OC(F)S**

ion formed	atom	proton affinity (kcal/mol)
OC(F)[SH2+]	S	176.4
[OH2+]C(F)S	O	169.4

**OC(S)Br**

ion formed	atom	proton affinity (kcal/mol)
OC([SH2+])Br	S	177.9
[OH2+]C(S)Br	O	172.6

**OC(S)C(F)(F)F**

ion formed	atom	proton affinity (kcal/mol)
OC([SH2+])C(F)(F)F	S	174.8
[OH2+]C(S)C(F)(F)F	O	170.7

**OC(S)C(F)F**

ion formed	atom	proton affinity (kcal/mol)
OC([SH2+])C(F)F	S	180.5
[OH2+]C(S)C(F)F	O	177.3

**OC(S)C1CC1**

ion formed	atom	proton affinity (kcal/mol)
OC([SH2+])C1CC1	S	192.2

**OC(S)C1CCC1**

ion formed	atom	proton affinity (kcal/mol)
OC([SH2+])C1CCC1	S	192.1
[OH2+]C(S)C1CCC1	O	189.1